Calculated vibrations (gas phase, harmonic)

C[C@H]1[C@H](/C=N\O)[C@H](O)CO[C@H]2CCC[C@@]12P(C)C, C13H24NO3P

Harmonic vibrations (cm^-1): 37, 63, 80, 86, 115, 162, 172, 180, 196, 209, 222, 228, 233, 241, 267, 267, 275, 288, 312, 328, 350, 363, 386, 408, 417, 447, 489, 515, 546, 576, 602, 616, 659, 687, 703, 723, 748, 819, 823, 855, 865, 873, 882, 895, 913, 930, 936, 946, 952, 964, 970, 988, 1012, 1044, 1062, 1082, 1092, 1120, 1126, 1142, 1160, 1180, 1184, 1202, 1217, 1249, 1272, 1276, 1295, 1316, 1318, 1326, 1330, 1334, 1341, 1345, 1353, 1367, 1375, 1389, 1397, 1406, 1418, 1423, 1435, 1462, 1470, 1475, 1481, 1498, 1503, 1505, 1510, 1516, 1520, 1708, 3025, 3030, 3038, 3040, 3041, 3048, 3052, 3056, 3061, 3062, 3082, 3087, 3104, 3108, 3108, 3117, 3118, 3121, 3122, 3125, 3135, 3170, 3801, 3844
Zero-point energy: 9.952 eV
Entropy at 298.15 K (vibrations below 60 cm^-1 counted as 60): 575.3 J/(mol K)
Rotational constants (GHz): 0.538, 0.315, 0.292

NS(=O)(=O)c1[nH]ncc1CNc1ccc2ccccc2c1, C14H14N4O2S

Harmonic vibrations (cm^-1): 24, 30, 46, 84, 120, 136, 152, 163, 191, 197, 218, 259, 275, 306, 341, 368, 391, 393, 409, 451, 473, 476, 505, 524, 526, 554, 567, 576, 624, 642, 650, 660, 669, 703, 743, 753, 760, 774, 783, 821, 854, 872, 881, 900, 907, 959, 962, 964, 977, 994, 1001, 1036, 1091, 1116, 1124, 1150, 1156, 1162, 1179, 1197, 1206, 1230, 1256, 1273, 1288, 1293, 1326, 1352, 1378, 1399, 1402, 1410, 1418, 1438, 1467, 1496, 1499, 1506, 1544, 1571, 1575, 1598, 1623, 1649, 1678, 3048, 3093, 3159, 3172, 3175, 3177, 3192, 3206, 3208, 3245, 3470, 3597, 3635, 3652
Zero-point energy: 7.422 eV
Entropy at 298.15 K (vibrations below 60 cm^-1 counted as 60): 556.8 J/(mol K)
Rotational constants (GHz): 0.533, 0.201, 0.182

CC(=O)Nc1nc(C=O)cs1, C6H6N2O2S

Harmonic vibrations (cm^-1): 32, 61, 88, 122, 130, 200, 230, 309, 313, 336, 492, 510, 554, 577, 620, 654, 688, 702, 746, 781, 881, 968, 1012, 1016, 1026, 1061, 1160, 1242, 1313, 1326, 1406, 1423, 1464, 1487, 1499, 1546, 1585, 1754, 1758, 2973, 3058, 3135, 3170, 3261, 3634
Zero-point energy: 3.242 eV
Entropy at 298.15 K (vibrations below 60 cm^-1 counted as 60): 432.9 J/(mol K)
Rotational constants (GHz): 3.086, 0.502, 0.433